Conformers of CC(C)(C)[C@@H]1C[C@H]2CCCC[C@@]21NO (calculated, gas phase, atoms numbered as in the SMILES, hydrogens last, machine-learned potential, ±0.004 eV)

{"conformer": "1", "shape": "C1-C2-C5-C6 48°; C11-C12-N13-O14 -62°; C12-N13-O14-H37 -124°; C6 on C7 equatorial; N13 on C12 axial; C5 on C12 equatorial", "energy_above_the_lowest_ev": 0.000}
{"conformer": "2", "shape": "C1-C2-C5-C6 48°; C11-C12-N13-O14 163°; C12-N13-O14-H37 124°; C6 on C7 equatorial; N13 on C12 axial; C5 on C12 equatorial", "energy_above_the_lowest_ev": 0.114}
{"conformer": "3", "shape": "C1-C2-C5-C6 171°; C11-C12-N13-O14 -72°; C12-N13-O14-H37 -49°; C6 on C7 equatorial; N13 on C12 axial; C5 on C12 equatorial", "energy_above_the_lowest_ev": 0.119}
{"conformer": "4", "shape": "C1-C2-C5-C6 48°; C11-C12-N13-O14 61°; C12-N13-O14-H37 -124°; C6 on C7 equatorial; N13 on C12 axial; C5 on C12 equatorial", "energy_above_the_lowest_ev": 0.203}